## Computed geometry (isolated molecules, Å, at the energy minimum)

### NC(=O)c1ccc(-c2ccc(Cl)cc2)s1, C11H8ClNOS

23
NC(=O)c1ccc(-c2ccc(Cl)cc2)s1 C11H8ClNOS
N 2.44 2.51 -3.49
C 1.93 1.28 -3.21
O 2.02 0.35 -3.99
C 1.29 1.12 -1.89
C 1.18 1.99 -0.83
C 0.48 1.43 0.26
C 0.06 0.14 0.01
C -0.68 -0.75 0.92
C -0.54 -2.14 0.84
C -1.23 -2.97 1.71
C -2.07 -2.41 2.66
Cl -2.94 -3.45 3.75
C -2.23 -1.04 2.76
C -1.53 -0.21 1.88
S 0.52 -0.38 -1.56
H 2.76 2.66 -4.43
H 2.15 3.31 -2.96
H 1.62 2.98 -0.82
H 0.32 1.93 1.20
H 0.13 -2.57 0.11
H -1.12 -4.04 1.65
H -2.89 -0.62 3.50
H -1.68 0.86 1.94

Rotational constants (GHz): 2.085, 0.178, 0.166

### NC(=O)c1ccc(CC(=O)O)s1, C7H7NO3S

19
NC(=O)c1ccc(CC(=O)O)s1 C7H7NO3S
N -2.67 2.19 1.23
C -1.65 2.62 0.44
O -1.57 3.77 0.05
C -0.61 1.62 0.10
C 0.37 1.80 -0.85
C 1.19 0.66 -1.00
C 0.84 -0.37 -0.17
C 1.56 -1.67 -0.03
C 0.69 -2.90 -0.01
O -0.49 -2.93 0.23
O 1.42 -4.00 -0.26
S -0.52 0.05 0.80
H -2.86 1.21 1.31
H -3.43 2.83 1.35
H 0.45 2.72 -1.40
H 2.02 0.60 -1.68
H 2.29 -1.77 -0.83
H 2.13 -1.70 0.91
H 0.82 -4.75 -0.18

Rotational constants (GHz): 2.287, 0.418, 0.363

### NC(=O)c1ccc(CO)s1, C6H7NO2S

17
NC(=O)c1ccc(CO)s1 C6H7NO2S
N 1.18 3.10 0.09
C -0.10 2.64 0.14
O -1.06 3.38 0.25
C -0.28 1.17 0.00
C -1.47 0.52 0.18
C -1.35 -0.88 0.02
C -0.07 -1.28 -0.30
C 0.41 -2.67 -0.55
O 1.47 -3.05 0.31
S 0.99 0.07 -0.39
H 1.31 4.08 0.29
H 1.96 2.48 0.23
H -2.37 1.05 0.44
H -2.16 -1.58 0.12
H -0.44 -3.35 -0.47
H 0.82 -2.76 -1.56
H 1.18 -2.92 1.21

Rotational constants (GHz): 2.957, 0.668, 0.562

### NC(=O)c1ccc(Oc2ccccc2)s1, C11H9NO2S

24
NC(=O)c1ccc(Oc2ccccc2)s1 C11H9NO2S
N -0.65 3.41 -2.83
C 0.47 3.51 -2.06
O 1.35 4.33 -2.28
C 0.56 2.59 -0.90
C 1.67 2.46 -0.12
C 1.52 1.49 0.91
C 0.28 0.91 0.87
O -0.21 0.01 1.76
C -0.40 -1.29 1.32
C -1.17 -2.10 2.16
C -1.38 -3.42 1.81
C -0.85 -3.94 0.64
C -0.09 -3.12 -0.19
C 0.15 -1.79 0.15
S -0.71 1.55 -0.39
H -1.23 2.59 -2.80
H -0.65 3.95 -3.68
H 2.56 3.04 -0.29
H 2.26 1.22 1.64
H -1.57 -1.67 3.07
H -1.98 -4.05 2.46
H -1.02 -4.97 0.37
H 0.34 -3.52 -1.10
H 0.74 -1.16 -0.49

Rotational constants (GHz): 1.517, 0.261, 0.247

### NC(=O)c1cccs1, C5H5NOS

13
NC(=O)c1cccs1 C5H5NOS
N -0.65 1.41 1.90
C 0.48 1.20 1.17
O 1.53 1.77 1.40
C 0.37 0.20 0.08
C -0.65 -0.66 -0.24
C -0.34 -1.47 -1.36
C 0.90 -1.19 -1.86
S 1.70 0.02 -0.98
H -0.62 2.18 2.54
H -1.54 1.15 1.53
H -1.57 -0.74 0.32
H -1.01 -2.21 -1.78
H 1.38 -1.65 -2.71

Rotational constants (GHz): 3.731, 1.437, 1.041